# Geometry, calculated (gas phase, Å, at the energy minimum)

45
C16H23F2NO3
H -1.97 0.03 1.11
H 0.52 1.48 0.14
C 1.77 0.81 -3.77
N -0.49 -3.56 2.20
H 0.77 2.32 -4.93
H -1.64 -4.27 3.76
H -0.60 -0.12 3.95
C 1.62 2.24 -4.27
H 1.01 0.70 2.34
C -1.42 0.94 0.86
C 0.98 -0.27 -1.58
C -0.57 -1.08 3.45
C 0.11 -1.23 2.25
C 1.36 2.99 -2.97
H 1.76 -0.39 1.19
C 0.71 0.74 -2.68
C 0.80 -0.07 1.59
F -1.39 -1.12 6.10
C -1.21 -2.17 4.01
H 0.65 -2.67 0.75
C -1.15 -3.39 3.35
F -2.03 -3.21 5.96
C -2.17 1.70 -0.22
H 1.96 -1.72 -2.85
O -0.10 -0.32 -0.66
H 2.29 3.27 -2.48
H 0.75 3.88 -3.10
C 0.12 -2.50 1.68
H -1.37 1.56 1.76
H 2.50 2.61 -4.79
C -1.99 -2.03 5.29
H -3.17 1.95 0.14
O 0.65 2.07 -2.13
C -0.00 0.58 0.45
H 1.90 0.02 -1.07
H -0.80 2.72 -1.13
O -1.56 2.93 -0.56
H -2.29 1.06 -1.10
H -3.02 -1.71 5.14
C 1.12 -1.67 -2.16
H 2.76 0.66 -3.33
H 0.21 -1.94 -2.69
H 1.28 -2.39 -1.37
H 1.62 0.06 -4.54
H -0.27 0.51 -3.12

Structure: C[C@H](O[C@@H](CCO)Cc1cncc(C(F)F)c1)[C@@H]1CCCO1

52
C19H29O2PSi
C -1.11 1.85 3.82
H -1.66 1.11 -0.30
Si -0.27 -3.54 0.29
H -1.07 1.91 4.91
H 0.80 -1.64 -1.64
C -1.96 1.11 0.74
H 0.87 -0.22 3.67
H -1.60 -3.57 -1.81
C 1.42 2.88 -0.53
C -0.05 -0.72 3.99
O 0.64 0.28 -0.90
C -1.76 -3.89 -0.78
C 0.35 1.51 -4.37
C -0.02 -1.65 0.36
C 1.85 5.06 -1.46
C -1.06 0.20 1.55
C 1.10 3.28 -2.92
H -0.74 -5.22 2.02
C 1.81 4.18 -0.35
H 0.77 3.49 -5.05
H -0.04 -1.75 3.63
H -0.02 0.54 1.49
H 1.17 -5.41 -0.43
H -2.99 0.77 0.82
C 0.74 2.81 -4.21
H 0.07 1.14 -5.35
C 0.30 0.61 -3.28
C 0.12 -1.04 -1.02
H -1.99 -4.95 -0.80
H -2.63 -3.36 -0.40
C -0.54 -4.15 2.02
C 1.26 -4.32 -0.45
H -0.15 2.15 3.41
H 2.16 6.09 -1.31
H -0.86 -1.01 -1.50
H 0.91 -1.44 0.92
H 1.42 -4.02 -1.48
H -0.00 -0.41 -3.44
P -1.55 0.13 3.34
H -1.90 2.13 1.11
H -1.39 -3.64 2.48
H -0.09 -0.74 5.08
H 2.15 -4.05 0.12
H 0.34 -3.98 2.64
C 0.65 1.05 -2.02
C 1.51 4.62 -2.71
H 2.08 4.54 0.63
H 1.38 2.20 0.31
O -1.14 -1.15 1.07
C 1.06 2.40 -1.81
H 1.54 5.29 -3.56
H -1.88 2.55 3.47

Structure: C[C@H](O[C@H](COc1cccc2ccccc12)[Si](C)(C)C)P(C)C

38
C11H16BrF3N2O4S
H 0.32 -0.24 2.47
H -0.28 1.82 2.57
H 0.46 -2.84 -2.23
F 0.56 4.43 -0.22
H -0.55 3.33 1.72
N -3.01 -0.91 -1.80
O 0.20 2.29 -0.74
C -0.62 -1.25 -1.33
H 1.41 -1.86 -1.14
N 1.87 2.34 0.94
O -2.18 -3.01 -1.79
H -1.53 1.91 1.32
C 1.10 -0.33 1.72
H 1.13 -4.13 -0.34
C 1.54 -1.79 1.67
H -1.40 0.49 -0.38
F -1.44 3.79 -0.64
F 0.00 3.84 -2.22
H 2.04 -2.03 2.61
H 1.96 0.24 2.08
H -1.20 -0.88 0.69
C -0.72 -0.31 -0.11
O 2.73 2.22 0.10
H -2.78 0.03 -2.06
C 0.29 -3.45 -0.22
H -0.62 -4.02 -0.41
H 2.26 -1.98 0.88
O 2.02 2.79 2.06
C 0.44 -2.34 -1.26
C -2.00 -1.82 -1.68
Br -0.10 -0.16 -2.91
H -3.86 -1.28 -2.17
C -0.16 3.57 -0.94
H 1.38 0.17 -0.36
C 0.46 1.81 0.57
C -0.54 2.25 1.61
C 0.61 0.28 0.40
S 0.18 -2.99 1.52

Structure: C[C@](OC(F)(F)F)([C@H]1CCSCC[C@@](Br)(C(N)=O)C1)[N+](=O)[O-]